Vibrations (calculated, isolated molecules, harmonic)

**NN[C@H](C(=O)O)c1noc(Cl)n1, C4H5ClN4O3**

Frequencies (harmonic, cm-1): 38, 50, 76, 98, 154, 204, 225, 292, 337, 382, 406, 416, 499, 517, 558, 645, 687, 709, 762, 785, 883, 910, 920, 947, 1008, 1036, 1146, 1162, 1186, 1251, 1280, 1295, 1344, 1384, 1395, 1527, 1540, 1601, 1666, 1823, 3079, 3471, 3539, 3592, 3762
Zero-point energy: 302.6 kJ/mol
Entropy at 298.15 K (vibrations below 60 cm^-1 counted as 60): 443.4 J/(mol K)
Rotational constants (GHz): 1.552, 0.441, 0.420

**NN[C@H](/C=C\c1ccc2ccnnc2c1)OC(=O)c1ccco1, C16H14N4O3**

Frequencies (harmonic, cm-1): 28, 34, 53, 63, 70, 93, 112, 125, 138, 155, 182, 193, 198, 248, 273, 303, 319, 365, 374, 386, 419, 470, 473, 482, 515, 526, 561, 606, 609, 622, 649, 655, 694, 733, 752, 770, 773, 796, 799, 806, 816, 834, 856, 874, 899, 903, 914, 921, 926, 949, 966, 980, 984, 991, 994, 1033, 1045, 1055, 1106, 1117, 1134, 1157, 1171, 1183, 1199, 1205, 1215, 1249, 1262, 1280, 1294, 1312, 1319, 1326, 1354, 1388, 1399, 1430, 1433, 1440, 1472, 1513, 1526, 1532, 1577, 1610, 1625, 1664, 1684, 1699, 1779, 3099, 3157, 3183, 3185, 3186, 3193, 3199, 3210, 3263, 3277, 3288, 3464, 3536, 3572
Zero-point energy: 746.6 kJ/mol
Entropy at 298.15 K (vibrations below 60 cm^-1 counted as 60): 594.1 J/(mol K)
Rotational constants (GHz): 0.497, 0.222, 0.183

**NN[C@H](CCN1CCCC1)c1ccc2cnccc2n1, C15H21N5**

Frequencies (harmonic, cm-1): 16, 26, 44, 58, 68, 104, 114, 151, 158, 173, 177, 208, 252, 306, 319, 324, 385, 388, 391, 428, 468, 490, 521, 545, 582, 586, 611, 645, 648, 710, 735, 761, 793, 802, 815, 840, 865, 874, 882, 903, 919, 924, 950, 963, 972, 975, 985, 992, 996, 1010, 1027, 1048, 1072, 1100, 1121, 1129, 1139, 1177, 1180, 1183, 1189, 1221, 1228, 1232, 1256, 1263, 1264, 1281, 1289, 1297, 1305, 1329, 1331, 1333, 1342, 1361, 1362, 1388, 1393, 1396, 1411, 1417, 1433, 1485, 1493, 1495, 1506, 1512, 1513, 1524, 1532, 1536, 1608, 1634, 1660, 1682, 2918, 2922, 2927, 2999, 3044, 3052, 3070, 3077, 3086, 3091, 3096, 3112, 3132, 3146, 3179, 3188, 3209, 3213, 3420, 3545, 3559
Zero-point energy: 930.2 kJ/mol
Entropy at 298.15 K (vibrations below 60 cm^-1 counted as 60): 571.3 J/(mol K)
Rotational constants (GHz): 0.741, 0.157, 0.141

**NN[C@H](CCOC(=O)c1nnon1)CC1(CO)CCNCC1, C12H22N6O4**

Frequencies (harmonic, cm-1): 10, 17, 20, 45, 60, 81, 99, 116, 123, 143, 164, 189, 199, 224, 230, 246, 256, 271, 292, 296, 314, 322, 327, 366, 383, 407, 420, 452, 501, 514, 526, 587, 597, 614, 616, 655, 687, 742, 787, 807, 809, 819, 826, 845, 862, 893, 915, 930, 945, 960, 969, 990, 1018, 1028, 1040, 1043, 1049, 1066, 1077, 1080, 1085, 1095, 1132, 1143, 1170, 1184, 1201, 1203, 1209, 1225, 1228, 1237, 1262, 1269, 1289, 1313, 1318, 1318, 1331, 1352, 1357, 1361, 1369, 1384, 1392, 1401, 1407, 1424, 1435, 1452, 1470, 1473, 1481, 1486, 1488, 1493, 1504, 1506, 1510, 1517, 1531, 1562, 1676, 1808, 2946, 2947, 3003, 3006, 3023, 3033, 3049, 3052, 3062, 3073, 3077, 3081, 3081, 3083, 3103, 3104, 3150, 3468, 3526, 3536, 3580, 3854
Zero-point energy: 973.5 kJ/mol
Entropy at 298.15 K (vibrations below 60 cm^-1 counted as 60): 638.6 J/(mol K)
Rotational constants (GHz): 0.537, 0.121, 0.109